# Calculated heats of reaction (gas phase, 298.15 K, ±0.9 kcal/mol)

reaction,type,ΔH (kcal/mol)
NCc1ncc(NC(=O)N(C(=O)CCl)c2ccccc2)[nH]1 + C ⇌ CC(=O)N(C(=O)Nc1cnc(CN)[nH]1)c1ccccc1 + CCl,exchange of groups with methane,-1.5
NCc1ncc(NC(=O)N(C(=O)CCl)c2ccccc2)[nH]1 + ClCl ⇌ NCc1nc(Cl)c(NC(=O)N(C(=O)CCl)c2ccccc2)[nH]1 + Cl,chlorination of the aromatic ring,-28.9
OCC(CO)c1ccco1 ⇌ O=CC(CO)c1ccco1 + [H][H],loss of hydrogen from the alcohol,18.2
OCC(CO)c1ccco1 + O[N+](=O)[O-] ⇌ O=[N+]([O-])c1ccoc1C(CO)CO + O,nitration of the aromatic ring with nitric acid,-27.8